Calculated conformers (gas phase, atoms numbered as in the SMILES, hydrogens last, machine-learned potential, ±0.1 kcal/mol)

CS(=O)(=O)c1c[nH]cc1C(=O)Nc1cc(CN)c2c(n1)CCCC2

conformer: shape | energy above the lowest (kcal/mol)
1: C1-S2-C5-C6 -113°; C8-C9-C10-O11 16°; C9-C10-N12-C13 -178°; C10-N12-C13-C14 2°; C14-C15-C16-N17 2°; hydrogen bond N12-H···O3 1.93 Å | 0.00
2: C1-S2-C5-C6 -113°; C8-C9-C10-O11 17°; C9-C10-N12-C13 -176°; C10-N12-C13-C14 -3°; C14-C15-C16-N17 3°; hydrogen bond N12-H···O3 1.94 Å | 1.00
3: C1-S2-C5-C6 -114°; C8-C9-C10-O11 141°; C9-C10-N12-C13 176°; C10-N12-C13-C14 4°; C14-C15-C16-N17 -104° | 2.46
4: C1-S2-C5-C6 -114°; C8-C9-C10-O11 143°; C9-C10-N12-C13 178°; C10-N12-C13-C14 -5°; C14-C15-C16-N17 -3° | 3.07
5: C1-S2-C5-C6 -113°; C8-C9-C10-O11 17°; C9-C10-N12-C13 -179°; C10-N12-C13-C14 8°; C14-C15-C16-N17 -109°; hydrogen bond N12-H···O3 1.94 Å | 3.18

CP(C)N[C@H](C(=O)O)C1CC1

1: C1-P2-N4-C5 -64°; P2-N4-C5-C6 -96°; N4-C5-C6-O7 -17°; C5-C6-O8-H20 177°; N4-C5-C9-C10 -36° | 0.00
2: C1-P2-N4-C5 -165°; P2-N4-C5-C6 -98°; N4-C5-C6-O7 -15°; C5-C6-O8-H20 177°; N4-C5-C9-C10 34° | 0.08
3: C1-P2-N4-C5 -65°; P2-N4-C5-C6 -86°; N4-C5-C6-O7 -31°; C5-C6-O8-H20 176°; N4-C5-C9-C10 -154° | 0.48
4: C1-P2-N4-C5 -64°; P2-N4-C5-C6 -79°; N4-C5-C6-O7 -36°; C5-C6-O8-H20 179°; N4-C5-C9-C10 149° | 0.98
5: C1-P2-N4-C5 -163°; P2-N4-C5-C6 -78°; N4-C5-C6-O7 -34°; C5-C6-O8-H20 179°; N4-C5-C9-C10 148° | 1.10

COC(=O)[C@H]1C[C@H](C)C[C@H](OC(F)(F)F)N1

1: C1-O2-C3-O4 -1°; O2-C3-C5-C6 45°; C9-C10-O11-C12 146°; C10-O11-C12-F13 174°; C3 on C5 equatorial; C8 on C7 axial; O11 on C10 axial | 0.00
2: C1-O2-C3-O4 -1°; O2-C3-C5-C6 -162°; C9-C10-O11-C12 144°; C10-O11-C12-F13 54°; C3 on C5 equatorial; C8 on C7 axial; O11 on C10 axial | 0.58
3: C1-O2-C3-O4 0°; O2-C3-C5-C6 52°; C9-C10-O11-C12 144°; C10-O11-C12-F13 55°; C3 on C5 axial; C8 on C7 equatorial; O11 on C10 equatorial | 1.12
4: C1-O2-C3-O4 0°; O2-C3-C5-C6 54°; C9-C10-O11-C12 111°; C10-O11-C12-F13 -179°; C3 on C5 axial; C8 on C7 equatorial; O11 on C10 equatorial | 1.46
5: C1-O2-C3-O4 -1°; O2-C3-C5-C6 54°; C9-C10-O11-C12 -83°; C10-O11-C12-F13 -78°; C3 on C5 axial; C8 on C7 equatorial; O11 on C10 equatorial | 3.86

COC(=O)[C@H]1C[C@H](C)C[C@@H](OC(F)(F)F)N1

1: C1-O2-C3-O4 -1°; O2-C3-C5-C6 38°; C9-C10-O11-C12 -143°; C10-O11-C12-F13 -55°; C3 on C5 equatorial; C8 on C7 axial; O11 on C10 equatorial | 0.00
2: C1-O2-C3-O4 0°; O2-C3-C5-C6 87°; C9-C10-O11-C12 -139°; C10-O11-C12-F13 -57°; C3 on C5 equatorial; C8 on C7 axial; O11 on C10 equatorial | 0.61
3: C1-O2-C3-O4 0°; O2-C3-C5-C6 -104°; C9-C10-O11-C12 -109°; C10-O11-C12-F13 -61° | 1.32
4: C1-O2-C3-O4 1°; O2-C3-C5-C6 -86°; C9-C10-O11-C12 -137°; C10-O11-C12-F13 66°; C3 on C5 equatorial; C8 on C7 axial; O11 on C10 equatorial | 1.50

COC(=O)[C@H]1C[C@@H](C)C[C@H](OC(F)(F)F)N1

1: C1-O2-C3-O4 -1°; O2-C3-C5-C6 42°; C9-C10-O11-C12 150°; C10-O11-C12-F13 -64°; C3 on C5 equatorial; C8 on C7 equatorial; O11 on C10 axial | 0.00
2: C1-O2-C3-O4 -1°; O2-C3-C5-C6 -164°; C9-C10-O11-C12 146°; C10-O11-C12-F13 -66°; C3 on C5 equatorial; C8 on C7 equatorial; O11 on C10 axial | 0.46
3: C1-O2-C3-O4 -1°; O2-C3-C5-C6 41°; C9-C10-O11-C12 65°; C10-O11-C12-F13 39°; C3 on C5 equatorial; C8 on C7 equatorial; O11 on C10 axial | 1.38
4: C1-O2-C3-O4 -1°; O2-C3-C5-C6 -163°; C9-C10-O11-C12 66°; C10-O11-C12-F13 39°; C3 on C5 equatorial; C8 on C7 equatorial; O11 on C10 axial | 1.97

COC(=O)[C@H]1C[C@@H](C)C[C@@H](OC(F)(F)F)N1

1: C1-O2-C3-O4 0°; O2-C3-C5-C6 39°; C9-C10-O11-C12 -142°; C10-O11-C12-F13 66°; C3 on C5 equatorial; C8 on C7 equatorial; O11 on C10 equatorial | 0.00
2: C1-O2-C3-O4 -1°; O2-C3-C5-C6 -170°; C9-C10-O11-C12 -143°; C10-O11-C12-F13 -174°; C3 on C5 equatorial; C8 on C7 equatorial; O11 on C10 equatorial | 0.09
3: C1-O2-C3-O4 1°; O2-C3-C5-C6 87°; C9-C10-O11-C12 -133°; C10-O11-C12-F13 -177°; C3 on C5 equatorial; C8 on C7 equatorial; O11 on C10 equatorial | 0.64
4: C1-O2-C3-O4 1°; O2-C3-C5-C6 -86°; C9-C10-O11-C12 -137°; C10-O11-C12-F13 -177°; C3 on C5 equatorial; C8 on C7 equatorial; O11 on C10 equatorial | 1.53